## Enthalpies of isomers (computed, gas phase, 298.15 K)

### C9H17F2N (±0.2 kcal/mol)

isomer: enthalpy above the lowest of these (kcal/mol)
NC[C@@H]1CCC[C@@H](C(F)F)CC1: 0.1
NC[C@@H]1CCC[C@H](C(F)F)CC1: 0.0

### C16H24N2O2Si (±0.9 kcal/mol)

C[Si](C)(C)c1cccc(CCO)c1CCCc1conn1: 65.0
C[C@@H](CCCc1cccnc1)c1coc(O[Si](C)(C)C)n1: 0.0

### C5H9FO3S (±0.2 kcal/mol)

CS(=O)(=O)[C@@H]1CO[C@H](F)C1: 0.3
CS(=O)(=O)[C@@H]1CO[C@@H](F)C1: 0.0

### C3H8N2O (±0.3 kcal/mol)

N[C@@H]1NCCO1: 24.1
N/C=N/CCO: 22.4
N[N@@]1C[C@@H]1CO: 65.1
NCCC(N)=O: 0.0
NC[C@@H](N)C=O: 23.1

### C5H9ClOSi (±0.18 kcal/mol)

C=C[C@@H](Cl)O/C=C\[SiH3]: 1.1
C=C[C@@H](Cl)O/C=C/[SiH3]: 0.0

### C9H21N5O3S (±0.3 kcal/mol)

NS(=O)(=O)[C@@H]1NC[C@@H]2C[C@H](NNCO)CC[C@@H]2N1: 6.3
NS(=O)(=O)[C@@H]1NC[C@@H]2C[C@@H](NNCO)CC[C@H]2N1: 5.6
NS(=O)(=O)[C@@H]1NC[C@@H]2C[C@@H](NNCO)CC[C@@H]2N1: 5.4
NS(=O)(=O)[C@@H]1NC[C@@H]2C[C@H](NNCO)CC[C@H]2N1: 0.0

### C7H8N2O (±0.5 kcal/mol)

Nc1ccc(/C=N/O)cc1: 41.2
C#CCC(=O)N(C)CC#N: 58.1
N#CCCC(=O)CCC#N: 20.7
C/[N+]([O-])=C/c1ccncc1: 58.9
N/N=C\Oc1ccccc1: 42.0
NC(=O)Cc1ccncc1: 0.0
CC(=O)NCC#CCC#N: 49.0
N=C(O)Cc1ccncc1: 10.3

### C8H15ClO2 (±0.5 kcal/mol)

COC[C@@H](Cl)CCCC(C)=O: 21.8
ClCCOCOCC1CCC1: 48.3
COC(=O)C[C@@H](Cl)C(C)(C)C: 0.0